# Conformers, computed (isolated molecules, atoms numbered as in the SMILES, hydrogens last, ±0.1 kcal/mol)

## CC(=O)N[C@H]1CSCC[C@@]2(N(N)C=O)COCS[C@H]12

conformer	shape	relative energy (kcal/mol)
1	C1-C2-N4-C5 179°; C2-N4-C5-C6 126°; C9-C10-N11-N12 -61°; C10-N11-N12-H31 -116°; C10-N11-C13-O14 179°; C9 on C10 equatorial; N11 on C10 axial; C5 on C19 equatorial	0.00
2	C1-C2-N4-C5 177°; C2-N4-C5-C6 76°; C9-C10-N11-N12 -53°; C10-N11-N12-H31 -124°; C10-N11-C13-O14 172°; C9 on C10 equatorial; N11 on C10 axial; C5 on C19 equatorial	0.07
3	C1-C2-N4-C5 179°; C2-N4-C5-C6 79°; C9-C10-N11-N12 -54°; C10-N11-N12-H31 -121°; C10-N11-C13-O14 175°; C9 on C10 equatorial; N11 on C10 axial; C5 on C19 equatorial	0.09
4	C1-C2-N4-C5 -176°; C2-N4-C5-C6 95°; C9-C10-N11-N12 -56°; C10-N11-N12-H31 130°; C10-N11-C13-O14 175°; C9 on C10 equatorial; N11 on C10 axial; C5 on C19 equatorial	0.25
5	C1-C2-N4-C5 -171°; C2-N4-C5-C6 -64°; C9-C10-N11-N12 -92°; C10-N11-N12-H31 -102°; C10-N11-C13-O14 -175°; C9 on C10 equatorial; N11 on C10 axial; C5 on C19 equatorial	3.26

## CC(=O)N[C@H]1CSCC[C@@]2(N(N)C=O)COCS[C@@H]12

conformer	shape	relative energy (kcal/mol)
1	C1-C2-N4-C5 171°; C2-N4-C5-C6 135°; C9-C10-N11-N12 -23°; C10-N11-N12-H31 -117°; C10-N11-C13-O14 -7°; C9 on C10 axial; N11 on C10 equatorial; C5 on C19 equatorial; hydrogen bond N12-H···O3 2.21 Å	0.00
2	C1-C2-N4-C5 172°; C2-N4-C5-C6 165°; C9-C10-N11-N12 48°; C10-N11-N12-H31 -126°; C10-N11-C13-O14 -161°; C9 on C10 axial; N11 on C10 equatorial; C5 on C19 equatorial	0.34
3	C1-C2-N4-C5 169°; C2-N4-C5-C6 160°; C9-C10-N11-N12 44°; C10-N11-N12-H31 -111°; C10-N11-C13-O14 -160°; C9 on C10 axial; N11 on C10 equatorial; C5 on C19 equatorial	1.17
4	C1-C2-N4-C5 169°; C2-N4-C5-C6 157°; C9-C10-N11-N12 -169°; C10-N11-N12-H31 -132°; C10-N11-C13-O14 162°; C9 on C10 axial; N11 on C10 equatorial; C5 on C19 equatorial	1.22
5	C1-C2-N4-C5 -172°; C2-N4-C5-C6 135°; C9-C10-N11-N12 86°; C10-N11-N12-H31 -146°; C10-N11-C13-O14 6°; C9 on C10 equatorial; N11 on C10 axial; C5 on C19 axial	2.13

## CC(=O)N[C@H]1CSCN[C@H]1[N+](=O)[O-]

conformer	shape	relative energy (kcal/mol)
1	C1-C2-N4-C5 173°; C2-N4-C5-C6 151°; N9-C10-N11-O12 -46°; N4 on C5 equatorial; N11 on C10 axial	0.00
2	C1-C2-N4-C5 -179°; C2-N4-C5-C6 140°; N9-C10-N11-O12 34°; N4 on C5 axial; N11 on C10 equatorial	0.40
3	C1-C2-N4-C5 173°; C2-N4-C5-C6 159°; N9-C10-N11-O12 67°	0.97
4	C1-C2-N4-C5 178°; C2-N4-C5-C6 155°; N9-C10-N11-O12 -108°	1.06
5	C1-C2-N4-C5 3°; C2-N4-C5-C6 134°; N9-C10-N11-O12 28°; N4 on C5 axial; N11 on C10 equatorial	3.11